Geometry and vibrations (computed, isolated molecules, Å, at the energy minimum)

C[S@@](=O)[C@@H]1COC(=O)[C@@H]1[N+](=O)[O-], C5H7NO5S

19
C[S@@](=O)[C@@H]1COC(=O)[C@@H]1[N+](=O)[O-] C5H7NO5S
H 2.594 -1.168 0.189
C -0.048 -0.293 0.548
H 2.598 -1.840 -1.463
O -1.935 0.725 1.519
S 0.409 -1.558 -0.678
C -1.244 1.733 0.959
O -1.702 1.055 -1.600
H 2.224 -0.115 -1.232
C -0.114 1.156 0.093
H 0.804 1.721 0.189
H -2.128 -0.896 0.259
H 0.668 -0.378 1.366
O 0.360 1.460 -2.160
C -1.469 -0.552 1.055
H -1.496 -1.245 1.887
C 2.141 -1.111 -0.799
O -1.465 2.888 1.141
O 0.328 -2.828 0.074
N -0.525 1.248 -1.349

Harmonic vibrations (cm^-1): 52, 68, 81, 113, 145, 175, 205, 228, 255, 308, 330, 362, 409, 517, 573, 606, 691, 705, 745, 810, 824, 910, 933, 956, 964, 980, 1055, 1071, 1110, 1124, 1197, 1222, 1251, 1272, 1307, 1322, 1337, 1389, 1410, 1458, 1475, 1522, 1620, 1865, 3042, 3077, 3086, 3152, 3159, 3174, 3177
Zero-point energy: 352 kJ/mol
Entropy at 298.15 K (vibrations below 60 cm^-1 counted as 60): 450.6 J/(mol K)
Rotational constants (GHz): 1.320, 0.702, 0.554

C[S@@](=O)[C@H]1COC(=O)[C@H]1[N+](=O)[O-], C5H7NO5S

19
C[S@@](=O)[C@H]1COC(=O)[C@H]1[N+](=O)[O-] C5H7NO5S
C 1.599 0.569 -0.189
C -0.058 -2.053 -0.436
H 0.785 0.776 1.818
H -0.991 -1.689 -0.855
H 0.794 -1.816 -1.068
H -0.110 -3.129 -0.284
H -0.465 2.295 0.424
H 2.258 -0.294 -0.222
C -0.359 1.031 -1.300
O 1.574 -1.822 1.593
C -0.601 1.238 0.197
S 0.207 -1.391 1.215
H 2.184 1.470 -0.009
O -1.147 1.144 -2.184
N -2.013 0.933 0.555
O -2.352 -0.240 0.522
O -2.725 1.876 0.843
O 0.936 0.699 -1.463
C 0.485 0.402 0.841

Harmonic vibrations (cm^-1): 31, 76, 128, 143, 173, 184, 212, 244, 273, 312, 344, 378, 479, 513, 555, 606, 693, 705, 722, 775, 811, 902, 951, 961, 973, 999, 1041, 1063, 1105, 1117, 1183, 1229, 1251, 1266, 1320, 1329, 1340, 1389, 1403, 1460, 1476, 1536, 1627, 1872, 3060, 3076, 3100, 3112, 3141, 3158, 3183
Zero-point energy: 353 kJ/mol
Entropy at 298.15 K (vibrations below 60 cm^-1 counted as 60): 439.4 J/(mol K)
Rotational constants (GHz): 1.225, 0.768, 0.612

C[S@@](=O)[C@@H]1COC(=O)[C@@H]1c1ccc(Cl)cc1, C11H11ClO3S

27
C[S@@](=O)[C@@H]1COC(=O)[C@@H]1c1ccc(Cl)cc1 C11H11ClO3S
H 0.435 -0.602 -3.719
H 2.069 0.710 0.587
H -2.028 0.645 3.356
H -0.510 -1.693 0.824
C 0.938 1.684 -1.636
C -0.225 1.011 -0.912
H -1.095 1.644 -1.116
C -0.074 0.875 0.576
H -1.424 -0.673 -1.719
H 0.177 -3.270 0.344
C 1.261 0.461 2.549
C 1.167 0.681 1.180
O 0.730 -2.566 -2.391
H -2.188 1.036 0.919
O 1.031 1.183 -2.888
H -1.277 -2.662 -0.487
C -1.141 0.651 2.741
C -0.411 -0.274 -1.729
H -0.822 0.662 -3.637
C 0.105 0.440 3.318
S 0.725 -1.635 -1.236
Cl 0.216 0.160 5.020
O 1.668 2.532 -1.220
H 2.222 0.312 3.019
C 0.013 0.195 -3.114
C -1.219 0.872 1.373
C -0.344 -2.381 -0.002

Harmonic vibrations (cm^-1): 39, 50, 67, 75, 121, 137, 158, 198, 217, 231, 265, 292, 318, 348, 366, 398, 415, 458, 517, 522, 579, 640, 644, 698, 705, 728, 744, 775, 833, 843, 864, 922, 954, 960, 965, 976, 983, 1007, 1037, 1073, 1085, 1107, 1123, 1127, 1179, 1200, 1206, 1220, 1242, 1251, 1304, 1307, 1330, 1336, 1359, 1396, 1441, 1454, 1472, 1527, 1535, 1619, 1648, 1853, 3023, 3045, 3060, 3094, 3148, 3153, 3163, 3173, 3205, 3214, 3218
Zero-point energy: 532 kJ/mol
Entropy at 298.15 K (vibrations below 60 cm^-1 counted as 60): 513.5 J/(mol K)
Rotational constants (GHz): 0.788, 0.263, 0.224

C[S@@](=O)[C@@H]1COC(=O)[C@H]1c1ccc(Cl)cc1, C11H11ClO3S

27
C[S@@](=O)[C@@H]1COC(=O)[C@H]1c1ccc(Cl)cc1 C11H11ClO3S
C 1.498 -2.748 1.308
H -1.720 2.698 -1.195
H 2.328 -3.407 1.108
H -1.360 0.335 -0.727
O -0.092 1.958 2.574
H -0.255 0.697 -4.438
C 0.410 -0.597 1.076
H 1.410 1.097 0.238
H 2.314 -1.095 0.220
C -0.759 2.440 -0.761
C -0.670 0.976 -3.473
O -0.805 2.800 0.628
S 0.492 0.401 -2.228
C 1.481 -1.448 0.813
C -0.457 0.946 -0.779
H -0.763 2.058 -3.411
H -1.478 -0.408 2.089
Cl 0.443 -4.801 2.706
O 1.677 1.290 -2.293
H 0.041 2.999 -1.248
C -0.171 1.871 1.387
C 0.430 -3.190 2.076
C 0.390 0.780 0.483
C -0.650 -1.063 1.851
H -1.460 -2.717 2.966
C -0.646 -2.357 2.355
H -1.630 0.484 -3.324

Harmonic vibrations (cm^-1): 29, 37, 44, 75, 110, 130, 164, 179, 220, 226, 244, 276, 317, 345, 368, 414, 427, 451, 502, 520, 575, 602, 643, 698, 700, 729, 738, 794, 839, 844, 857, 927, 944, 956, 964, 968, 982, 1037, 1073, 1080, 1106, 1113, 1122, 1126, 1164, 1192, 1203, 1226, 1246, 1294, 1308, 1316, 1332, 1335, 1373, 1402, 1444, 1453, 1479, 1528, 1535, 1622, 1650, 1856, 3022, 3045, 3060, 3068, 3143, 3151, 3160, 3178, 3184, 3214, 3215
Zero-point energy: 532 kJ/mol
Entropy at 298.15 K (vibrations below 60 cm^-1 counted as 60): 518.4 J/(mol K)
Rotational constants (GHz): 0.729, 0.240, 0.199

C[S@@](=O)[C@H]1COC(=O)[C@@H]1c1ccc(Cl)cc1, C11H11ClO3S

27
C[S@@](=O)[C@H]1COC(=O)[C@@H]1c1ccc(Cl)cc1 C11H11ClO3S
C -0.628 3.338 0.054
H 1.348 -3.307 -1.554
H 2.667 -0.204 1.316
C 0.013 1.394 -1.189
O -0.467 -2.544 -2.117
C -1.318 1.169 0.796
H -1.837 0.543 1.510
C -0.653 0.578 -0.275
H -1.824 3.008 1.800
H -0.002 -3.666 -0.449
O -1.943 -0.905 -2.495
C -1.309 2.549 0.969
O -0.133 -2.250 2.132
H 1.521 -1.036 -0.731
C 1.780 -0.430 1.907
H 2.048 -0.517 2.957
C 0.706 -1.619 -0.297
Cl -0.605 5.056 0.261
H 0.510 0.956 -2.045
C 0.032 2.773 -1.030
H 0.544 3.407 -1.739
H -1.305 -1.363 0.323
S 1.152 -2.039 1.420
C -0.640 -0.913 -0.424
C 0.456 -2.904 -1.083
C -1.124 -1.402 -1.786
H 1.014 0.329 1.771

Harmonic vibrations (cm^-1): 22, 41, 53, 82, 110, 135, 171, 184, 206, 225, 228, 287, 325, 342, 375, 414, 421, 463, 489, 512, 580, 600, 642, 694, 708, 729, 738, 794, 838, 845, 861, 922, 951, 960, 963, 970, 984, 1036, 1078, 1085, 1100, 1110, 1121, 1125, 1162, 1179, 1200, 1231, 1239, 1285, 1299, 1313, 1330, 1337, 1381, 1408, 1447, 1454, 1473, 1525, 1534, 1622, 1649, 1856, 3022, 3048, 3053, 3077, 3144, 3152, 3168, 3174, 3184, 3213, 3215
Zero-point energy: 532 kJ/mol
Entropy at 298.15 K (vibrations below 60 cm^-1 counted as 60): 517.0 J/(mol K)
Rotational constants (GHz): 0.714, 0.261, 0.213

C[S@@](=O)[C@H]1COC(=O)[C@H]1c1ccc(Cl)cc1, C11H11ClO3S

27
C[S@@](=O)[C@H]1COC(=O)[C@H]1c1ccc(Cl)cc1 C11H11ClO3S
C -1.169 -1.562 -0.346
S 0.111 2.109 0.489
O 0.790 -2.166 1.800
H 2.254 1.736 2.152
C 1.144 -0.521 0.013
C 1.511 0.944 0.260
C -1.318 -0.362 -2.857
C -0.110 -0.776 -0.794
H 0.617 0.422 -2.427
H -1.131 0.375 1.597
C 2.378 0.869 1.506
Cl -3.771 -1.365 -3.369
H 3.432 0.751 1.255
H -3.120 -2.353 -0.791
H -1.111 -2.051 0.614
H -1.508 2.021 2.157
O 1.944 -0.304 2.213
C -2.299 -1.743 -1.139
C -0.708 1.335 1.889
C -0.198 -0.188 -2.058
O 0.757 3.336 1.017
H -0.014 1.232 2.720
H 2.047 1.400 -0.571
H 1.987 -0.974 -0.524
C -2.366 -1.142 -2.385
C 1.230 -1.124 1.411
H -1.382 0.100 -3.831

Harmonic vibrations (cm^-1): 27, 42, 67, 87, 123, 143, 181, 211, 239, 247, 262, 288, 298, 334, 360, 412, 435, 447, 517, 526, 579, 629, 642, 698, 699, 717, 747, 770, 821, 848, 873, 920, 948, 960, 968, 989, 996, 1015, 1037, 1073, 1103, 1104, 1124, 1130, 1187, 1205, 1212, 1222, 1240, 1270, 1307, 1315, 1331, 1339, 1343, 1396, 1435, 1457, 1474, 1533, 1535, 1617, 1647, 1842, 3002, 3050, 3068, 3099, 3131, 3155, 3162, 3175, 3209, 3215, 3225
Zero-point energy: 533 kJ/mol
Entropy at 298.15 K (vibrations below 60 cm^-1 counted as 60): 509.8 J/(mol K)
Rotational constants (GHz): 0.800, 0.258, 0.222